Vibrations (calculated, gas phase, harmonic):

CC(C)(C)COc1nc2ccccc2c2c1CC2, C16H19NO

Vibrational wavenumbers, cm⁻¹: 27, 38, 72, 103, 114, 149, 179, 192, 224, 226, 256, 260, 265, 272, 323, 337, 351, 413, 431, 439, 446, 465, 520, 531, 572, 586, 647, 700, 718, 718, 770, 786, 788, 796, 880, 884, 919, 941, 952, 955, 958, 959, 964, 970, 998, 1033, 1041, 1046, 1055, 1074, 1083, 1093, 1149, 1167, 1182, 1191, 1213, 1240, 1248, 1256, 1262, 1303, 1309, 1323, 1359, 1385, 1401, 1402, 1411, 1426, 1431, 1469, 1471, 1485, 1489, 1492, 1495, 1497, 1505, 1512, 1518, 1529, 1559, 1610, 1649, 1677, 3025, 3027, 3031, 3039, 3067, 3071, 3087, 3099, 3101, 3103, 3108, 3117, 3119, 3122, 3130, 3176, 3186, 3200, 3208
Zero-point energy: 826.3 kJ/mol
Entropy at 298.15 K (vibrations below 60 cm^-1 counted as 60): 534.5 J/(mol K)
Rotational constants (GHz): 0.792, 0.235, 0.189

CC(C)(C)COc1nnon1, C6H11N3O2

Vibrational wavenumbers, cm⁻¹: 40, 57, 108, 146, 217, 218, 265, 267, 300, 335, 355, 382, 414, 473, 531, 642, 752, 756, 761, 814, 927, 942, 948, 959, 960, 968, 1038, 1050, 1068, 1085, 1108, 1243, 1263, 1311, 1330, 1336, 1405, 1407, 1412, 1439, 1487, 1492, 1496, 1497, 1505, 1515, 1519, 1530, 1639, 3029, 3032, 3035, 3040, 3093, 3104, 3108, 3108, 3115, 3124, 3127
Zero-point energy: 470.3 kJ/mol
Entropy at 298.15 K (vibrations below 60 cm^-1 counted as 60): 432.3 J/(mol K)
Rotational constants (GHz): 3.032, 0.532, 0.504

CC(C)(C)C[P@](CBr)c1c(Cl)c(B(O)O)cc2nc[nH]c12, C13H18BBrClN2O2P

Vibrational wavenumbers, cm⁻¹: 1, 28, 31, 38, 49, 57, 74, 115, 128, 148, 157, 168, 192, 206, 230, 268, 272, 278, 286, 292, 313, 319, 335, 353, 359, 366, 396, 403, 439, 466, 485, 507, 522, 558, 600, 614, 634, 642, 659, 705, 719, 728, 739, 769, 773, 783, 802, 829, 878, 896, 941, 951, 952, 952, 954, 962, 986, 1038, 1040, 1047, 1066, 1084, 1104, 1152, 1156, 1178, 1203, 1210, 1273, 1279, 1289, 1298, 1322, 1346, 1360, 1391, 1401, 1404, 1411, 1427, 1433, 1448, 1457, 1484, 1487, 1490, 1492, 1511, 1514, 1522, 1531, 1603, 1644, 3013, 3017, 3021, 3027, 3078, 3090, 3091, 3097, 3100, 3101, 3105, 3109, 3158, 3218, 3252, 3668, 3824, 3861
Zero-point energy: 796.9 kJ/mol
Entropy at 298.15 K (vibrations below 60 cm^-1 counted as 60): 659.0 J/(mol K)
Rotational constants (GHz): 0.288, 0.129, 0.122

CC(C)(C)CS(=O)(=O)CC[C@]1(F)CS[C@H]2COCN[C@H]21, C13H24FNO3S2

Vibrational wavenumbers, cm⁻¹: 18, 22, 45, 57, 86, 103, 110, 146, 154, 189, 192, 214, 232, 249, 262, 269, 287, 298, 305, 332, 336, 356, 362, 388, 392, 401, 412, 431, 470, 484, 485, 514, 565, 594, 621, 688, 735, 756, 762, 773, 780, 806, 821, 844, 866, 873, 930, 941, 951, 955, 961, 965, 970, 988, 1035, 1052, 1053, 1057, 1074, 1093, 1102, 1140, 1147, 1150, 1175, 1190, 1191, 1217, 1220, 1228, 1243, 1250, 1282, 1288, 1302, 1313, 1319, 1322, 1337, 1344, 1360, 1374, 1391, 1396, 1402, 1406, 1410, 1421, 1431, 1445, 1463, 1478, 1487, 1492, 1494, 1500, 1506, 1514, 1516, 1519, 1521, 1533, 3022, 3026, 3034, 3040, 3050, 3054, 3061, 3068, 3070, 3074, 3077, 3096, 3097, 3102, 3104, 3110, 3118, 3123, 3125, 3137, 3146, 3146, 3149, 3528
Zero-point energy: 983.8 kJ/mol
Entropy at 298.15 K (vibrations below 60 cm^-1 counted as 60): 617.5 J/(mol K)
Rotational constants (GHz): 0.528, 0.144, 0.133

CC(C)(C)CS(=O)(=O)c1cccc(CN)c1C(=O)[N+](=O)[O-], C13H18N2O5S

Vibrational wavenumbers, cm⁻¹: 30, 42, 48, 77, 79, 101, 119, 131, 143, 165, 177, 186, 192, 234, 252, 258, 262, 278, 288, 296, 303, 319, 354, 363, 382, 388, 410, 420, 443, 459, 480, 500, 527, 551, 596, 614, 638, 722, 744, 755, 780, 792, 807, 832, 838, 878, 890, 938, 938, 947, 955, 961, 970, 1001, 1005, 1055, 1064, 1072, 1102, 1158, 1166, 1174, 1184, 1209, 1228, 1233, 1263, 1281, 1303, 1313, 1324, 1338, 1368, 1375, 1404, 1413, 1422, 1435, 1449, 1478, 1485, 1490, 1491, 1495, 1512, 1513, 1516, 1527, 1616, 1637, 1641, 1659, 1888, 3019, 3025, 3034, 3037, 3051, 3078, 3102, 3106, 3108, 3112, 3122, 3123, 3145, 3182, 3199, 3212, 3511, 3606
Zero-point energy: 812.9 kJ/mol
Entropy at 298.15 K (vibrations below 60 cm^-1 counted as 60): 625.0 J/(mol K)
Rotational constants (GHz): 0.470, 0.243, 0.197